Computed electron affinities of radicals (gas phase, 298.15 K, ±0.5 kcal/mol)

{"radical": "O=C1[CH]C(c2cccs2)CO1", "anion": "O=C1[CH-]C(c2cccs2)CO1", "electron_affinity_kcal_per_mol": 48.9}
{"radical": "O=C1[CH]C(c2ccc(F)cc2)CO1", "anion": "O=C1[CH-]C(c2ccc(F)cc2)CO1", "electron_affinity_kcal_per_mol": 49.2}
{"radical": "O=C1[CH]C(c2ccncc2)CO1", "anion": "O=C1[CH-]C(c2ccncc2)CO1", "electron_affinity_kcal_per_mol": 51.4}